Conformers (calculated, gas phase, atoms numbered as in the SMILES, hydrogens last, from a machine-learned potential, ±0.4 kJ/mol)

**C[C@@]1(C(=O)O)CCOC1**

conformer: shape | relative energy (kJ/mol)
- 1: C1-C2-C3-O4 116°; C2-C3-O5-H13 -180° | 0.0
- 2: C1-C2-C3-O4 -124°; C2-C3-O5-H13 180° | 2.4
- 3: C1-C2-C3-O4 120°; C2-C3-O5-H13 -180° | 2.5
- 4: C1-C2-C3-O4 13°; C2-C3-O5-H13 5°; hydrogen bond O5-H···O8 1.85 Å | 2.6
- 5: C1-C2-C3-O4 -82°; C2-C3-O5-H13 -177° | 4.4

**C[C@@]1(C(=O)O)CSCN1**

- 1: C1-C2-C3-O4 84°; C2-C3-O5-H13 -6°; hydrogen bond O5-H···N9 1.96 Å | 0.0
- 2: C1-C2-C3-O4 -142°; C2-C3-O5-H13 176° | 2.5
- 3: C1-C2-C3-O4 24°; C2-C3-O5-H13 -178° | 4.9
- 4: C1-C2-C3-O4 -102°; C2-C3-O5-H13 -178° | 6.8
- 5: C1-C2-C3-O4 77°; C2-C3-O5-H13 177° | 8.6